**Isomers, computed (isolated molecules, 298.15 K)**

**C11H10BBrF5NO5 (±0.3 kcal/mol)**

| isomer | enthalpy above the lowest of these (kcal/mol) |
| --- | --- |
| O=C(c1c(F)cnc(Br)c1C(F)F)[C@H](COB(O)O)[C@H](O)C(F)F | 0.0 |
| O=C(c1c(F)cnc(Br)c1C(F)F)[C@H](COB(O)O)[C@@H](O)C(F)F | 3.5 |

**C7H7N3O3 (±0.6 kcal/mol)**

| isomer | enthalpy above the lowest of these (kcal/mol) |
| --- | --- |
| CC(=O)Nc1ncc(C(=O)O)cn1 | 0.0 |
| CC(=O)Oc1nccc(C(N)=O)n1 | 5.2 |
| CC(=O)Nc1nccnc1C(=O)O | 6.4 |
| CC(=O)Nc1cccc([N+](=O)[O-])n1 | 75.0 |

**C9H15NO3 (±0.2 kcal/mol)**

| isomer | enthalpy above the lowest of these (kcal/mol) |
| --- | --- |
| CC(C)(C)[C@H]1C[C@@H](C(N)=O)C(=O)O1 | 0.0 |
| CC(C)(C)[C@H]1C[C@H](C(N)=O)C(=O)O1 | 0.3 |

**C16H22N2O4 (±0.3 kcal/mol)**

| isomer | enthalpy above the lowest of these (kcal/mol) |
| --- | --- |
| CC(C)(CC(=O)c1ccccc1)[C@H](O[C@@H]1CNCN1)C(=O)O | 0.0 |
| CC(C)(CC(=O)c1ccccc1)[C@H](O[C@H]1CNCN1)C(=O)O | 1.8 |

**C13H14FNO2 (±0.3 kcal/mol)**

| isomer | enthalpy above the lowest of these (kcal/mol) |
| --- | --- |
| CC(C)Cc1cc2cc(F)cc(/C=N/O)c2o1 | 0.0 |
| CC(C)Cc1cc2cc(F)cc(/C=N\O)c2o1 | 1.7 |

**C11H12O2 (±0.6 kcal/mol)**

| isomer | enthalpy above the lowest of these (kcal/mol) |
| --- | --- |
| O=C(O)C[C@H]1C[C@H]1c1ccccc1 | 0.0 |
| C#C[C@H](O)c1cccc(CCO)c1 | 45.4 |